Vibrations (computed, gas phase, harmonic)

CC/C(=N/O)[C@H]1CN(CCO)[C@@H]2CCC[C@@H]12, C12H22N2O2:

Harmonic vibrations (cm^-1): 19, 45, 57, 81, 99, 106, 138, 158, 194, 222, 229, 238, 266, 290, 314, 329, 390, 424, 454, 482, 495, 512, 541, 558, 608, 612, 634, 722, 753, 775, 814, 841, 891, 903, 912, 952, 956, 965, 978, 1000, 1014, 1023, 1044, 1049, 1095, 1099, 1104, 1112, 1136, 1148, 1178, 1186, 1202, 1211, 1234, 1242, 1252, 1256, 1271, 1278, 1301, 1302, 1314, 1316, 1331, 1342, 1364, 1372, 1377, 1379, 1394, 1405, 1412, 1422, 1425, 1450, 1479, 1490, 1493, 1499, 1505, 1510, 1520, 1522, 1527, 1690, 2883, 2943, 3010, 3024, 3025, 3026, 3051, 3052, 3054, 3056, 3068, 3071, 3084, 3095, 3100, 3107, 3115, 3128, 3128, 3138, 3746, 3846
Zero-point energy: 213.0 kcal/mol
Entropy at 298.15 K (vibrations below 60 cm^-1 counted as 60): 537.3 J/(mol K)
Rotational constants (GHz): 0.825, 0.334, 0.291

CC/C(=N\O)[C@H]1CN(CCO)[C@@H]2CCC[C@H]12, C12H22N2O2:

Harmonic vibrations (cm^-1): 37, 46, 60, 72, 92, 127, 137, 191, 205, 206, 223, 263, 299, 311, 330, 343, 375, 398, 420, 460, 489, 520, 556, 582, 595, 644, 685, 749, 804, 814, 838, 846, 880, 893, 913, 922, 950, 957, 972, 982, 1009, 1033, 1040, 1059, 1067, 1090, 1096, 1101, 1112, 1148, 1156, 1181, 1198, 1204, 1229, 1245, 1255, 1266, 1274, 1287, 1300, 1302, 1315, 1320, 1338, 1347, 1354, 1364, 1365, 1370, 1372, 1391, 1406, 1411, 1432, 1448, 1483, 1491, 1493, 1494, 1506, 1508, 1515, 1521, 1527, 1699, 2933, 2947, 2973, 3005, 3042, 3042, 3046, 3050, 3056, 3065, 3076, 3078, 3090, 3097, 3099, 3100, 3103, 3112, 3120, 3142, 3741, 3848
Zero-point energy: 213.1 kcal/mol
Entropy at 298.15 K (vibrations below 60 cm^-1 counted as 60): 534.6 J/(mol K)
Rotational constants (GHz): 0.736, 0.340, 0.274

CC/C(=N/O)[C@H]1CNc2nc[nH]c2[C@]1(OC(F)(F)F)[N+](=O)[O-], C10H12F3N5O4:

Harmonic vibrations (cm^-1): 31, 52, 57, 67, 81, 89, 101, 121, 136, 166, 184, 197, 229, 236, 245, 277, 292, 312, 317, 342, 382, 392, 405, 431, 462, 472, 488, 516, 538, 576, 609, 617, 625, 638, 653, 688, 710, 732, 758, 774, 801, 810, 851, 861, 890, 928, 964, 971, 1016, 1027, 1036, 1079, 1104, 1112, 1123, 1142, 1154, 1190, 1208, 1246, 1250, 1268, 1280, 1304, 1309, 1310, 1330, 1353, 1373, 1382, 1392, 1414, 1419, 1424, 1473, 1484, 1499, 1501, 1508, 1512, 1570, 1634, 1656, 1698, 2997, 3034, 3055, 3086, 3093, 3107, 3132, 3140, 3268, 3594, 3679, 3846
Zero-point energy: 155.7 kcal/mol
Entropy at 298.15 K (vibrations below 60 cm^-1 counted as 60): 603.7 J/(mol K)
Rotational constants (GHz): 0.391, 0.277, 0.239